Reaction enthalpies from bond strengths (computed, gas phase, 298.15 K, bond dissociation enthalpies in kJ/mol, ±2 kJ/mol)

CCC(=O)c1cccc(C2CC2)c1 + ClCl (chlorine) → CCC(=O)c1cccc(C2CC2Cl)c1 + Cl (hydrogen chloride): ΔH -117.5 kJ/mol
  broken: C-H in CCC(=O)c1cccc(C2CC2)c1 453.0, Cl-Cl in ClCl (chlorine) 242.0
  formed: C-Cl in CCC(=O)c1cccc(C2CC2Cl)c1 381.4, H-Cl in Cl (hydrogen chloride) 431.1

CCC(=O)c1cccc(Cl)c1 + Cl (hydrogen chloride) → ClCl (chlorine) + CCC(=O)c1ccccc1: ΔH 121.6 kJ/mol
  broken: Cl-C in CCC(=O)c1cccc(Cl)c1 404.0, Cl-H in Cl (hydrogen chloride) 431.1
  formed: Cl-Cl in ClCl (chlorine) 242.0, C-H in CCC(=O)c1ccccc1 471.5

CCC(=O)c1cccc(F)c1 + [H][H] (hydrogen) → CC(=O)c1cccc(F)c1 + C (methane): ΔH -52.3 kJ/mol
  broken: C-C in CCC(=O)c1cccc(F)c1 354.8, H-H in [H][H] (hydrogen) 435.4
  formed: C-H in CC(=O)c1cccc(F)c1 404.5, C-H in C (methane) 438.0